# Geometry (calculated, gas phase, Å, at the energy minimum)

## CCOc1cccc(C(C)(C)C)n1, C11H17NO

Rotational constants (GHz): 1.246, 0.526, 0.404

30
CCOc1cccc(C(C)(C)C)n1 C11H17NO
C -0.4120 -1.6327 2.4808
C 0.9678 -0.3598 -2.0302
H 1.1546 2.4198 -2.5275
H -1.9541 1.1728 0.1798
H -2.2253 1.0943 -1.5651
H 0.1519 -0.7398 2.7509
H 0.4362 -2.9036 3.9917
H 1.1447 0.1738 -2.9498
H -0.3054 3.3790 -2.2992
H 0.0837 3.4821 0.1428
H 1.9182 -2.1724 -2.7055
C 1.1728 -2.3568 -0.7150
C -0.5440 -2.5884 3.6395
H 0.2552 1.9943 1.0903
H -0.3950 1.8469 -3.1644
H -1.3839 -1.3089 2.1084
C 0.0836 2.3612 -2.3305
H 1.5432 2.4952 -0.0118
O 0.2810 -2.3336 1.4443
H -1.1056 -3.4724 3.3445
C 1.4032 -1.6827 -1.8910
H -2.1121 2.6658 -0.7619
C 0.4619 2.4588 0.1281
C -1.7211 1.6474 -0.7715
C -0.2073 1.6714 -1.0020
N 0.0823 -0.4160 0.1865
H 1.4848 -3.3766 -0.5504
C 0.3107 0.2424 -0.9708
C 0.4987 -1.6590 0.2981
H -1.0685 -2.1027 4.4610

## CP(C)c1ccnnc1NS(=O)(=O)c1n[nH]nc1S(N)(=O)=O, C8H12N7O4PS2

Rotational constants (GHz): 0.431, 0.163, 0.147

34
CP(C)c1ccnnc1NS(=O)(=O)c1n[nH]nc1S(N)(=O)=O C8H12N7O4PS2
S -0.5465 -1.6637 0.2741
H -1.7633 3.3026 -3.1127
C -0.6791 3.2568 0.8764
C 1.3159 -1.9701 2.4183
H 2.3941 -4.6944 1.6876
H 0.4051 1.8906 -3.3653
N 2.3966 -3.9836 0.9714
C -1.2805 2.8695 -0.3208
C -0.9740 1.6259 -0.8438
C 0.0358 -1.6410 1.9326
H 0.5529 0.1446 -3.0467
O 2.8030 -1.6503 0.3873
C -2.4346 2.4431 -3.0932
C -0.0889 0.8789 -0.0486
O -0.0454 -2.8745 -0.2925
N 0.1880 2.5096 1.5486
N -0.7162 -1.2382 2.9507
C -0.1098 0.9306 -3.4002
P -1.6543 0.9335 -2.3996
N 1.3305 -1.7720 3.7316
H -0.3816 0.7084 -4.4318
O -1.9244 -1.3410 0.2789
H -3.3371 2.6946 -2.5379
H -2.7334 2.2107 -4.1151
H -0.1833 -1.0915 4.9068
H -0.8866 4.2219 1.3176
N 0.1060 -1.3425 3.9768
N 0.2732 -0.4457 -0.4554
N 0.4752 1.2975 1.0736
H 1.5947 -3.9926 0.3495
O 3.8086 -2.6226 2.4501
S 2.7410 -2.5079 1.5278
H -1.9563 3.5469 -0.8217
H 1.2748 -0.6341 -0.3745

## OC/C=C/OCB(O)O, C4H9BO4

Rotational constants (GHz): 4.899, 0.540, 0.503

18
OC/C=C/OCB(O)O C4H9BO4
C 0.4152 0.0726 1.4898
H 1.5032 -0.1375 3.3197
O -0.3647 0.3229 -3.4985
H -1.1924 -0.8672 -0.5598
H 0.4509 -1.4252 -0.8390
H -1.1928 -1.8595 -4.1494
C -0.2855 -0.6742 -1.1407
O -1.0448 -1.9140 -3.2031
H -0.0316 1.0672 -2.9894
O -0.3303 0.5472 3.7457
O 0.2091 0.6357 -0.8499
H 0.0431 -0.9367 1.3894
H -1.0295 1.0461 3.3181
H 1.2457 1.5288 2.8050
H 0.8817 1.9078 0.5524
B -0.5757 -0.7475 -2.6922
C 0.7844 0.5380 2.8595
C 0.5140 0.8957 0.4423

## CS(=O)(=O)Oc1ccc(Br)cc1, C7H7BrO3S

Rotational constants (GHz): 2.302, 0.222, 0.215

19
CS(=O)(=O)Oc1ccc(Br)cc1 C7H7BrO3S
O 1.8886 0.4489 -3.1621
H 0.9402 2.0325 -0.1925
C 1.5822 1.9603 -1.0662
C -1.5915 -1.0564 1.9820
H 1.5573 2.8892 -1.6295
C 0.1110 -0.7081 -0.1428
H -3.1371 -1.3371 0.5210
C -1.2289 -0.9663 -0.3901
Br -2.7641 -1.2944 3.4404
C -0.2471 -0.8098 2.2246
C -2.0894 -1.1378 0.6873
H 2.6008 1.7015 -0.7955
O 1.0197 -0.5840 -1.1965
O -0.4081 1.0107 -2.4255
C 0.6130 -0.6324 1.1469
H 1.6670 -0.4506 1.3008
H 0.1234 -0.7586 3.2371
S 0.9518 0.7140 -2.1340
H -1.5889 -1.0217 -1.4053

## C=CCCSC(=O)CCC=C, C9H14OS

Rotational constants (GHz): 1.481, 0.492, 0.421

25
C=CCCSC(=O)CCC=C C9H14OS
H 1.9878 2.1255 2.0144
C 2.1239 2.1217 -0.0706
C 1.5085 2.3947 1.0785
C -0.8852 2.0534 1.7416
H -0.9544 -2.2440 -2.6926
O -1.3444 1.0572 -0.3871
C -1.1064 0.9015 0.7871
H -2.0477 -1.2624 -0.4840
H -0.1730 3.3524 0.1882
H -0.5798 1.6763 2.7184
C -0.2735 -2.6917 -1.9761
C 0.2373 -3.8967 -2.2247
H 0.9192 -4.3687 -1.5292
H -0.0050 -4.4375 -3.1281
H 3.0957 1.6500 -0.0908
S -0.9856 -0.6892 1.5494
H -1.8456 2.5580 1.8610
C -1.2527 -1.7258 0.0980
H 0.3776 -0.9026 -1.0126
H 0.1948 3.9023 1.8227
C 0.0108 -1.8940 -0.7419
H -1.6036 -2.6866 0.4715
H 1.6641 2.3652 -1.0195
C 0.1540 3.0253 1.1745
H 0.7832 -2.3844 -0.1483

## CC(=O)[C@@H]1N[C@@H]1Br, C4H6BrNO

Rotational constants (GHz): 2.932, 1.210, 1.045

13
CC(=O)[C@@H]1N[C@@H]1Br C4H6BrNO
O -0.6337 1.7047 0.0146
H -2.0364 0.1543 0.8721
C -0.0154 0.7544 -0.4104
Br 0.1917 -0.0872 2.6718
H -0.3704 -2.1874 1.4483
C 1.2584 0.8834 -1.1920
C -0.5248 -1.1400 1.2432
H -0.3359 -1.3584 -0.9482
H 1.1636 0.3795 -2.1539
C -0.5022 -0.6403 -0.1554
N -1.7563 -0.7872 0.5964
H 1.4963 1.9312 -1.3416
H 2.0649 0.3932 -0.6448